Computed positions (Å), relaxed molecules. Atoms in the order of the SMILES, hydrogens last

CC#CC/N=C/Br:

Double bond: N5=C6
Triple bond: C2#C3

Angles: C1–C2–C3 180°, C2–C3–C4 179°, C3–C4–N5 111°, C4–N5–C6 116°, N5–C6–Br7 121°

13
CC#CC/N=C/Br
C 1.334 2.623 0.178
C 0.508 1.459 -0.122
C -0.179 0.499 -0.363
C -0.995 -0.678 -0.655
N -1.163 -1.500 0.547
C -0.674 -2.651 0.488
Br -0.808 -3.840 1.950
H 0.882 3.530 -0.217
H 1.448 2.740 1.254
H 2.325 2.515 -0.259
H -0.546 -1.244 -1.478
H -1.991 -0.363 -0.969
H -0.140 -3.089 -0.353

COC[C@H]1CC[C@@H]([C@H]2CO2)C1=O:

Double bond: C11=O12

Angles: C1–O2–C3 112°, O2–C3–C4 108°, C3–C4–C5 115°, C3–C4–C11 109°, C5–C4–C11 105°, C4–C5–C6 105°, C5–C6–C7 104°, C6–C7–C8 116°, C6–C7–C11 103°, C8–C7–C11 113°, C7–C8–C9 122°, C7–C8–O10 116°, C9–C8–O10 59°, C8–C9–O10 59°, C8–O10–C9 61°, C4–C11–C7 109°, C4–C11–O12 125°, C7–C11–O12 126°

26
COC[C@H]1CC[C@@H]([C@H]2CO2)C1=O
C -1.515 0.020 2.980
O -0.834 0.321 1.783
C -1.640 1.076 0.904
C -0.877 1.273 -0.391
C 0.515 1.896 -0.225
C 1.494 0.711 -0.214
C 0.887 -0.290 -1.197
C 1.309 -1.713 -1.018
C 1.335 -2.649 -2.135
O 2.550 -2.084 -1.626
C -0.613 -0.095 -1.022
O -1.468 -0.897 -1.310
H -2.416 -0.565 2.780
H -1.798 0.934 3.511
H -0.839 -0.561 3.601
H -2.574 0.541 0.696
H -1.885 2.044 1.355
H -1.517 1.843 -1.066
H 0.589 2.494 0.683
H 0.731 2.547 -1.072
H 1.515 0.266 0.779
H 2.507 0.998 -0.487
H 1.119 0.013 -2.225
H 1.171 -2.114 -0.018
H 1.211 -3.707 -1.949
H 1.044 -2.298 -3.116

phenyl phosphate (O=P(O)(O)Oc1ccccc1):

Double bond: O1=P2
Aromatic bonds: C6:C7, C6:C11, C7:C8, C8:C9, C9:C10, C10:C11

Angles: O1–P2–O3 115°, O1–P2–O4 115°, O1–P2–O5 118°, O3–P2–O4 104°, O3–P2–O5 102°, O4–P2–O5 100°, P2–O5–C6 122°, O5–C6–C7 117°, O5–C6–C11 121°, C7–C6–C11 122°, C6–C7–C8 119°, C7–C8–C9 120°, C8–C9–C10 120°, C9–C10–C11 121°, C6–C11–C10 118°

18
O=P(O)(O)Oc1ccccc1
O 2.064 -1.094 1.801
P 0.891 -1.792 1.295
O -0.423 -1.605 2.147
O 1.045 -3.354 1.169
O 0.393 -1.438 -0.159
C -0.020 -0.150 -0.494
C -1.251 -0.031 -1.119
C -1.683 1.228 -1.518
C -0.890 2.347 -1.286
C 0.340 2.205 -0.655
C 0.792 0.950 -0.258
H -0.219 -1.295 3.033
H 1.973 -3.605 1.175
H -1.847 -0.915 -1.286
H -2.640 1.334 -2.009
H -1.230 3.326 -1.597
H 0.961 3.071 -0.476
H 1.744 0.818 0.233